**Calculated reaction enthalpies from bond strengths (isolated molecules, 298.15 K, bond dissociation enthalpies in kJ/mol, ±2 kJ/mol)**

CC(C)N1CCOCC1 + hydrogen peroxide, OO -> methanol, CO + CC(O)N1CCOCC1: ΔH -223 kJ/mol
  broken: C-C in CC(C)N1CCOCC1 340, O-O in hydrogen peroxide, OO 210
  formed: C-O in methanol, CO 384, C-O in CC(O)N1CCOCC1 389